Geometry, calculated (isolated molecules, Å, at the energy minimum):

33
C11H13ClF3N3OS
Cl -0.2378 -0.1115 -2.2829
F -4.0110 0.1575 -0.0428
H -1.7879 0.3851 0.9427
H 0.5721 1.8762 0.6954
C 2.5178 -2.6240 1.7819
N 2.6384 -3.8260 2.3512
C -1.9073 2.2261 -0.1981
N -0.6769 2.6894 -0.8307
H -2.0183 2.6491 0.8094
H 1.9345 -5.7562 2.3118
S 1.9544 2.0614 -1.1658
H 0.1365 -3.3285 -0.4747
N 0.9575 -4.6570 0.8725
C -0.4227 4.0914 -0.5660
C 1.8485 -4.7774 1.8602
H 0.4827 4.4064 -1.0760
H 3.1514 -1.8363 2.1736
C 0.8605 -3.4490 0.3226
C 0.3588 1.7824 -0.3857
H -2.7698 2.5277 -0.7894
C 1.5178 -1.0262 0.1048
H -0.3120 4.2925 0.5099
H 1.7554 -1.0719 -0.9584
C 1.6369 -2.3719 0.7426
F -2.6744 -1.3649 -0.7815
C -2.8905 -0.0503 -0.7573
F -3.1534 0.3491 -2.0006
C -0.3157 0.3975 -0.5550
C -1.7557 0.7011 -0.0988
H 2.1968 -0.3153 0.5767
H -1.2596 4.6761 -0.9426
O 0.1597 -0.6039 0.2703
H 1.5134 1.9011 -2.4193
SMILES: CN1C[C@@H](C(F)(F)F)[C@](Cl)(OCc2cncnc2)[C@H]1S